## Conformers (computed, isolated molecules, atoms numbered as in the SMILES, hydrogens last, machine-learned potential, ±0.004 eV)

### CN(C)c1ncccc1Cc1ccccc1

conformer: shape | ΔE (eV)
1: C1-N2-C4-N5 115°; C8-C9-C10-C11 32°; C9-C10-C11-C12 70° | 0.000
2: C1-N2-C4-N5 14°; C8-C9-C10-C11 84°; C9-C10-C11-C12 160° | 0.010
3: C1-N2-C4-N5 -88°; C8-C9-C10-C11 102°; C9-C10-C11-C12 129° | 0.050

### O[C@@H]1CC[C@H]2OC[C@@]2(C(F)(F)F)O1

1: H14-O1-C2-C3 176°; C7-C8-C9-F10 -171° | 0.000
2: H14-O1-C2-C3 -175°; C7-C8-C9-F10 76° | 0.106
3: H14-O1-C2-C3 65°; C7-C8-C9-F10 77° | 0.131
4: H14-O1-C2-C3 174°; C7-C8-C9-F10 -164° | 0.192
5: H14-O1-C2-C3 57°; C7-C8-C9-F10 -47° | 0.198

### O[C@@H]1CC[C@H]2OC[C@]2(C(F)(F)F)O1

1: H14-O1-C2-C3 -171°; C7-C8-C9-F10 165° | 0.000
2: H14-O1-C2-C3 64°; C7-C8-C9-F10 164° | 0.041